## Calculated tautomeric equilibria (isolated molecules, 298.15 K, ±0.018 to 0.04 eV)

tautomer A	tautomer B	ΔH (A to B) (eV)	ΔG (A to B) (eV)
CC(=O)ON1CCC(C=O)C1	C=C(O)ON1CCC(C=O)C1	0.983	1.007
CC(=O)ON1CCC(C=O)C1	C=C(O)ON1CCC(=CO)C1	1.351	1.376
CC(=O)ON1CCC(C=O)C1	CC(=O)ON1CCC(=CO)C1	0.358	0.360
C#CCNC(=O)OCBr	C#CCN=C(O)OCBr	0.818	0.871
CC(=O)CC(=O)CC(=O)c1ccccc1	CC(=O)C=C(O)C=C(O)c1ccccc1	-0.095	-0.058
CC(=O)CC(=O)CC(=O)c1ccccc1	C=C(O)CC(O)=CC(=O)c1ccccc1	0.359	0.423
CC(=O)CC(=O)CC(=O)c1ccccc1	CC(=O)C=C(O)CC(=O)c1ccccc1	-0.108	-0.084
CC(=O)CC(=O)CC(=O)c1ccccc1	CC(O)=CC(O)=CC(=O)c1ccccc1	-0.124	-0.058
N#CCC(=O)C=CCCl	N#CC=C(O)C=CCCl	0.028	0.050
O=Cc1[nH]nnc1S(=O)(=O)NC12CCCCC1CCS2	O=Cc1nn[nH]c1S(=O)(=O)NC12CCCCC1CCS2	0.078	0.090
O=Cc1[nH]nnc1S(=O)(=O)NC12CCCCC1CCS2	O=S(=O)(NC12CCCCC1CCS2)C1=NN=NC1=CO	0.924	0.927
O=Cc1[nH]nnc1S(=O)(=O)NC12CCCCC1CCS2	O=Cc1n[nH]nc1S(=O)(=O)NC12CCCCC1CCS2	-0.041	-0.016
O=Cc1[nH]nnc1S(=O)(=O)NC12CCCCC1CCS2	O=CC1N=NN=C1S(=O)(=O)NC12CCCCC1CCS2	1.439	1.384
O=C1CCCC1C(F)F	OC1=C(C(F)F)CCC1	0.426	0.434
O=C1CCCC1C(F)F	OC1=CCCC1C(F)F	0.476	0.484
C#Cc1cc(C(=O)O)n[nH]1	C#Cc1cc(C(=O)O)[nH]n1	-0.034	-0.037
C#Cc1cc(C(=O)O)n[nH]1	C#CC1=CC(C(=O)O)N=N1	1.382	1.367
C#Cc1cc(C(=O)O)n[nH]1	C#CC1=CC(=C(O)O)N=N1	1.309	1.316
NC(=O)CCC(Br)C(F)(F)F	NC(O)=CCC(Br)C(F)(F)F	1.011	1.021
NC(=O)CCC(Br)C(F)(F)F	N=C(O)CCC(Br)C(F)(F)F	0.593	0.618